# Geometry, computed (gas phase, Å, at the energy minimum)

## Cc1cc(C(=O)c2nc(NN)c(C(F)F)nc2NN)no1, C10H11F2N7O2

32
Cc1cc(C(=O)c2nc(NN)c(C(F)F)nc2NN)no1 C10H11F2N7O2
N -0.4149 -1.1842 2.0503
H 1.3561 -2.3719 5.4063
O 1.5687 -2.0585 -0.7149
C 0.9143 -2.4512 3.3296
C 1.2597 -3.1093 4.6116
H 1.4388 0.4007 -4.4610
C -1.0525 1.7675 -0.5398
N 1.1008 -0.5500 -4.3592
N -0.4588 0.7274 0.0119
C 0.8320 -1.2947 -0.1002
H 2.4188 -2.8478 1.7851
O -0.2364 -1.7452 3.3062
C 0.2849 0.0436 -2.1624
H -1.2786 3.1560 -3.6914
N 0.9198 -0.8163 -2.9964
H -0.7599 2.1222 1.8914
H 1.4914 -1.5344 -2.5857
C 0.6271 -1.5731 1.3498
C -0.9518 1.9588 -1.9385
N -1.6930 2.4569 1.6681
N -0.2932 1.1248 -2.7190
H 0.4841 -3.8172 4.8982
H 2.2009 -3.6413 4.5086
F -2.9325 3.0505 -2.5792
H 0.1931 -0.5725 -4.8081
C 0.1910 -0.1489 -0.7623
C -1.5814 3.1226 -2.6483
H -1.8150 3.5758 -0.0092
N -1.7875 2.6102 0.2690
F -1.2229 4.2947 -2.0482
H -2.3088 1.6944 1.9236
C 1.5056 -2.3893 2.1143

Rotational constants (GHz): 0.495, 0.185, 0.139

## C#CCOC(=O)OCC(N)=O, C6H7NO4

18
C#CCOC(=O)OCC(N)=O C6H7NO4
C 0.2446 -0.5440 0.3990
H 0.4267 2.7868 -0.4553
O 0.5461 -1.6236 -0.0257
O 0.5043 0.6277 -0.1849
C 1.2205 0.5231 -1.4213
H 2.1837 0.0451 -1.2608
O 2.0765 2.0140 -3.0349
C -2.0454 -2.0199 1.7015
H -0.0186 -2.2076 2.2255
N 0.9141 2.9360 -1.3178
O -0.3980 -0.2898 1.5420
H 1.0602 3.8635 -1.6702
H 0.6542 -0.0707 -2.1351
C 1.4480 1.9026 -2.0018
H -0.9696 -1.1304 3.2736
C -0.8136 -1.4661 2.2532
C -3.0677 -2.4725 1.2557
H -3.9660 -2.8743 0.8573

Rotational constants (GHz): 3.102, 0.449, 0.438

## CC(=O)O/C=C/OCP(C)C, C7H13O3P

24
CC(=O)O/C=C/OCP(C)C C7H13O3P
C 0.7043 1.3888 -0.3137
O 1.0562 0.8953 -2.5524
H 0.0429 -2.5888 3.0988
O 0.4125 1.1840 0.9925
H 2.4321 0.9868 -4.7655
O 0.7640 -1.1973 -3.3415
H -1.7558 1.7080 2.8820
H 1.4014 -0.1938 -5.6116
H 0.7488 1.3778 -5.0825
C -1.8964 0.6569 3.1282
C 1.0451 -0.0439 -3.5279
P -0.2616 -0.1758 3.1640
H 0.9294 -0.8172 1.1314
C 0.7221 0.4649 -1.2740
H 0.9341 2.4230 -0.5226
C 0.0881 -0.1512 1.3512
H -2.5679 0.2041 2.3968
H -2.3532 0.5976 4.1156
C 1.4315 0.5665 -4.8398
H 0.5077 -0.5845 -1.1744
H -1.5722 -2.1586 2.4954
H -0.7822 -0.4906 0.7760
C -0.8109 -1.9276 3.2421
H -1.2200 -2.1246 4.2320

Rotational constants (GHz): 2.496, 0.309, 0.288

## CC(=O)O/C=C\OCP(C)C, C7H13O3P

24
CC(=O)O/C=C\OCP(C)C C7H13O3P
O 0.0887 -1.7571 1.1307
H -0.3718 0.7292 -3.2581
H 1.6189 3.5206 -1.0672
C 1.8263 -3.3279 1.1988
H -2.0713 2.2853 0.1209
C -1.5919 1.6040 -0.5897
H 0.4109 3.7960 0.1845
H -1.7202 -1.8619 2.1939
H -2.5675 0.2465 1.2522
C 0.3305 1.2227 -2.5870
C 0.7985 3.0594 -0.5185
H 2.5469 -2.6164 1.5978
H -2.3759 1.1337 -1.1911
H 0.7404 0.4914 -1.8923
P -0.5166 2.5934 -1.7097
H 1.1703 2.1960 0.0308
C 0.4533 -2.9528 1.6631
H 1.1342 1.6404 -3.1925
C -1.1554 -1.2783 1.4882
O -0.8517 0.6079 0.1111
H 1.8781 -3.2783 0.1140
O -0.2416 -3.5928 2.4035
C -1.5945 -0.1340 0.9699
H 2.0615 -4.3268 1.5467

Rotational constants (GHz): 1.928, 0.369, 0.337

## C=C[C@H](C[C@@H](C=C)c1ccc(C#N)cc1)SC, C15H17NS

34
C=C[C@H](C[C@@H](C=C)c1ccc(C#N)cc1)SC C15H17NS
H 0.2995 -3.7020 -1.4953
H -2.0416 2.2020 3.4262
H 2.9851 0.6483 3.6187
H 1.9198 0.6041 -0.5299
H -0.3029 0.9256 -3.5677
C 0.4497 1.1249 -2.8122
C 2.1601 0.4310 2.9561
C 1.6740 1.4759 -3.2033
C 0.1842 -1.5559 -1.4922
C -1.2393 1.5664 3.0596
C -0.2983 -2.8340 -1.2581
H -3.3450 -2.0262 0.0044
C 1.7614 1.3069 2.0341
C -0.5860 -0.4321 -1.1852
C 0.6266 1.0694 1.0931
C -1.5739 -3.0021 -0.7136
H -2.4576 0.2531 -0.3991
C 1.0639 1.2618 -0.3582
H -0.8478 1.6610 -1.2370
H 1.6724 -0.5294 3.0636
H -0.4094 1.5905 3.7623
N -2.4870 -5.3873 -0.2682
H 1.9098 1.5682 -4.2533
H 2.2556 2.2687 1.9444
C -1.8595 -0.6135 -0.6472
C -2.3574 -1.8882 -0.4114
C -2.0796 -4.3216 -0.4680
H 0.2420 0.0557 1.2314
S -0.7376 2.2223 1.4615
H 1.1678 -1.4253 -1.9243
H 2.4678 1.6870 -2.5013
H 1.4154 2.2882 -0.4925
C -0.0239 0.9592 -1.3927
H -1.6081 0.5475 2.9553

Rotational constants (GHz): 0.515, 0.279, 0.225

## C=C/C=C/N(C)CCF, C7H12FN

21
C=C/C=C/N(C)CCF C7H12FN
H 0.9631 1.6153 0.6059
C -0.0962 -2.2639 -1.5162
H -1.1639 4.7114 0.0661
C -0.4902 3.8847 0.2328
H 1.6725 -0.2477 1.7198
H -0.3711 -1.3506 -2.0444
C -0.4293 -2.1618 -0.0437
H -1.9736 2.4277 0.0008
C -0.9232 2.6168 0.1988
H -0.0380 -3.0396 0.4719
H 1.8601 -1.8965 1.1033
C 1.4932 -0.9012 0.8669
H -1.5173 -2.1779 0.0545
C -0.5948 0.2030 0.3532
H -1.6471 0.0702 0.1231
C -0.0874 1.4526 0.4033
H -0.6006 -3.1181 -1.9685
F 1.2711 -2.4466 -1.6805
H 0.5479 4.1166 0.4308
N 0.0702 -0.9738 0.6136
H 2.0545 -0.5206 0.0084

Rotational constants (GHz): 3.336, 0.682, 0.665